## Conformers (calculated, gas phase, atoms numbered as in the SMILES, hydrogens last, ±0.1 kcal/mol)

### O=C(CCc1ccccc1)[C@H](O)F

conformer	shape	relative energy (kcal/mol)
1	O1-C2-C3-C4 -78°; C2-C3-C4-C5 -59°; C3-C4-C5-C6 97°; O1-C2-C11-O12 7°; C2-C11-O12-H24 -19°; hydrogen bond O12-H···O1 2.05 Å	0.00
2	O1-C2-C3-C4 4°; C2-C3-C4-C5 -180°; C3-C4-C5-C6 -83°; O1-C2-C11-O12 9°; C2-C11-O12-H24 -19°; hydrogen bond O12-H···O1 2.04 Å	0.32
3	O1-C2-C3-C4 3°; C2-C3-C4-C5 180°; C3-C4-C5-C6 -90°; O1-C2-C11-O12 10°; C2-C11-O12-H24 -20°; hydrogen bond O12-H···O1 2.04 Å	0.32
4	O1-C2-C3-C4 16°; C2-C3-C4-C5 74°; C3-C4-C5-C6 80°; O1-C2-C11-O12 10°; C2-C11-O12-H24 -21°; hydrogen bond O12-H···O1 2.06 Å	0.48
5	O1-C2-C3-C4 -143°; C2-C3-C4-C5 54°; C3-C4-C5-C6 -135°; O1-C2-C11-O12 3°; C2-C11-O12-H24 -16°; hydrogen bond O12-H···O1 2.03 Å	1.21

### C=C(C)C(=N)CP(C)C

conformer	shape	relative energy (kcal/mol)
1	C1-C2-C4-N5 -176°; C2-C4-C6-P7 -79°; C4-C6-P7-C8 -68°	0.00
2	C1-C2-C4-N5 -176°; C2-C4-C6-P7 94°; C4-C6-P7-C8 -45°	0.11
3	C1-C2-C4-N5 -173°; C2-C4-C6-P7 166°; C4-C6-P7-C8 -180°	0.75
4	C1-C2-C4-N5 178°; C2-C4-C6-P7 -94°; C4-C6-P7-C8 38°	0.87
5	C1-C2-C4-N5 -39°; C2-C4-C6-P7 -64°; C4-C6-P7-C8 -69°	1.47

### CC(=O)O/C=C/C=C\c1ccc(Cl)cc1

conformer	shape	relative energy (kcal/mol)
1	C1-C2-O4-C5 179°; C2-O4-C5-C6 178°; C5-C6-C7-C8 -176°; C7-C8-C9-C10 -141°	0.00
2	C1-C2-O4-C5 179°; C2-O4-C5-C6 -38°; C5-C6-C7-C8 -170°; C7-C8-C9-C10 -146°	2.73
3	C1-C2-O4-C5 177°; C2-O4-C5-C6 176°; C5-C6-C7-C8 -42°; C7-C8-C9-C10 -45°	4.05
4	C1-C2-O4-C5 -178°; C2-O4-C5-C6 -172°; C5-C6-C7-C8 43°; C7-C8-C9-C10 -143°	4.08
5	C1-C2-O4-C5 -179°; C2-O4-C5-C6 -180°; C5-C6-C7-C8 -38°; C7-C8-C9-C10 136°	4.14

### CC(=O)O/C=C\C=C/c1ccc(Cl)cc1

conformer	shape	relative energy (kcal/mol)
1	C1-C2-O4-C5 179°; C2-O4-C5-C6 176°; C5-C6-C7-C8 176°; C7-C8-C9-C10 -40°	0.00
2	C1-C2-O4-C5 178°; C2-O4-C5-C6 176°; C5-C6-C7-C8 173°; C7-C8-C9-C10 -38°	0.33
3	C1-C2-O4-C5 -179°; C2-O4-C5-C6 155°; C5-C6-C7-C8 -41°; C7-C8-C9-C10 153°	1.64

### CC(=O)O/C=C\C=C\c1ccc(Cl)cc1

conformer	shape	relative energy (kcal/mol)
1	C1-C2-O4-C5 179°; C2-O4-C5-C6 -179°; C5-C6-C7-C8 180°; C7-C8-C9-C10 -180°	0.00
2	C1-C2-O4-C5 -180°; C2-O4-C5-C6 178°; C5-C6-C7-C8 3°; C7-C8-C9-C10 -174°	2.83

### CO[C@]1(C(=O)O)CCCCCC[C@H]1OCCF

conformer	shape	relative energy (kcal/mol)
1	C1-O2-C3-C4 66°; O2-C3-C4-O5 -166°; C3-C4-O6-H21 172°; C12-C13-O14-C15 -155°; C13-O14-C15-C16 177°	0.00
2	C1-O2-C3-C4 67°; O2-C3-C4-O5 -168°; C3-C4-O6-H21 177°; C12-C13-O14-C15 -85°; C13-O14-C15-C16 173°	1.30
3	C1-O2-C3-C4 -70°; O2-C3-C4-O5 1°; C3-C4-O6-H21 179°; C12-C13-O14-C15 -71°; C13-O14-C15-C16 -90°	1.40
4	C1-O2-C3-C4 71°; O2-C3-C4-O5 -168°; C3-C4-O6-H21 177°; C12-C13-O14-C15 -153°; C13-O14-C15-C16 168°	1.97
5	C1-O2-C3-C4 56°; O2-C3-C4-O5 -120°; C3-C4-O6-H21 14°; C12-C13-O14-C15 -123°; C13-O14-C15-C16 81°; hydrogen bond O6-H···O14 1.75 Å	2.17